## Effects of one substituent, calculated (gas phase, 298.15 K, from a machine-learned potential, ±2 kJ/mol)

### Bond dissociation enthalpy

substituent: molecule; product; bond dissociation enthalpy (kJ/mol)
benzyl: O=C(NCCc1ccccc1)NCC1CC1; O=C([N]CC1CC1)NCCc1ccccc1 + [H]; 423
isopropyl: CC(C)CNC(=O)NCC1CC1; CC(C)CNC(=O)[N]CC1CC1 + [H]; 423
aminomethyl: NCCNC(=O)NCC1CC1; NCCNC(=O)[N]CC1CC1 + [H]; 424
phenyl: O=C(NCc1ccccc1)NCC1CC1; O=C([N]CC1CC1)NCc1ccccc1 + [H]; 428
acetyl: CC(=O)CNC(=O)NCC1CC1; CC(=O)CNC(=O)[N]CC1CC1 + [H]; 430
amino: NCNC(=O)NCC1CC1; NCNC(=O)[N]CC1CC1 + [H]; 430
carboxy: O=C(O)CNC(=O)NCC1CC1; O=C(O)CNC(=O)[N]CC1CC1 + [H]; 431
methoxy: COCNC(=O)NCC1CC1; COCNC(=O)[N]CC1CC1 + [H]; 431
carbamoyl: NC(=O)CNC(=O)NCC1CC1; NC(=O)CNC(=O)[N]CC1CC1 + [H]; 432
mercapto: O=C(NCS)NCC1CC1; O=C([N]CC1CC1)NCS + [H]; 433
chloro: O=C(NCCl)NCC1CC1; O=C([N]CC1CC1)NCCl + [H]; 437
dimethylamino: CN(C)CNC(=O)NCC1CC1; CN(C)CNC(=O)[N]CC1CC1 + [H]; 437

substituent: molecule; product; bond dissociation enthalpy (kJ/mol)
methylthio: methylthiobenzene, CSc1ccccc1; CSc1c[c]ccc1 + [H]; 466
dimethylamino: dimethylaminobenzene, CN(C)c1ccccc1; CN(C)c1c[c]ccc1 + [H]; 469
isopropyl: isopropylbenzene, CC(C)c1ccccc1; CC(C)c1c[c]ccc1 + [H]; 470
ethyl: ethylbenzene, CCc1ccccc1; CCc1c[c]ccc1 + [H]; 470
aminomethyl: aminomethylbenzene, NCc1ccccc1; NCc1c[c]ccc1 + [H]; 470
hydroxy: phenol, Oc1ccccc1; Oc1c[c]ccc1 + [H]; 471
acetyl: acetophenone, CC(=O)c1ccccc1; CC(=O)c1c[c]ccc1 + [H]; 472
chloro: chlorobenzene, Clc1ccccc1; Clc1c[c]ccc1 + [H]; 472
ethynyl: ethynylbenzene, C#Cc1ccccc1; C#Cc1c[c]ccc1 + [H]; 472
acetoxy: phenyl acetate, CC(=O)Oc1ccccc1; CC(=O)Oc1c[c]ccc1 + [H]; 472
methylsulfonyl: methylsulfonylbenzene, CS(=O)(=O)c1ccccc1; CS(=O)(=O)c1c[c]ccc1 + [H]; 474
trifluoromethyl: trifluoromethylbenzene, FC(F)(F)c1ccccc1; FC(F)(F)c1c[c]ccc1 + [H]; 474

### Deprotonation enthalpy

substituent: molecule; product; deprotonation enthalpy (kJ/mol)
acetamido: COC(=O)CCC(C)NC(C)=O; COC(=O)[CH-]CC(C)NC(C)=O; 1489
methylsulfonyl: COC(=O)CCC(C)S(C)(=O)=O; COC(=O)[CH-]CC(C)S(C)(=O)=O; 1494
nitro: COC(=O)CCC(C)[N+](=O)[O-]; COC(=O)[CH-]CC(C)[N+](=O)[O-]; 1504
hydroxymethyl: COC(=O)CCC(C)CO; COC(=O)[CH-]CC(C)CO; 1505
nitroamino: COC(=O)CCC(C)N[N+](=O)[O-]; COC(=O)[CH-]CC(C)N[N+](=O)[O-]; 1508
cyano: COC(=O)CCC(C)C#N; COC(=O)[CH-]CC(C)C#N; 1508
hydroxy: COC(=O)CCC(C)O; COC(=O)[CH-]CC(C)O; 1512
formyl: COC(=O)CCC(C)C=O; COC(=O)[CH-]CC(C)C=O; 1522
fluoro: COC(=O)CCC(C)F; COC(=O)[CH-]CC(C)F; 1529
acetoxy: COC(=O)CCC(C)OC(C)=O; COC(=O)[CH-]CC(C)OC(C)=O; 1530
phenyl: COC(=O)CCC(C)c1ccccc1; COC(=O)[CH-]CC(C)c1ccccc1; 1539
methyl: COC(=O)CCC(C)C; COC(=O)[CH-]CC(C)C; 1549